## Heats of reaction, computed (gas phase, 298.15 K, from a machine-learned potential, ±0.8 kcal/mol)

reaction                                                                      ΔH (kcal/mol)  ΔG (kcal/mol)
CC(C)N1CCC(N(C)C)CC1=O -> CN(C)C1CCN(C2CC2)C(=O)C1 + [H][H]                   38.9           30.9
CCCN1CCC(N(C)C)CC1=O -> CN(C)C1CCN(C2CC2)C(=O)C1 + [H][H]                     37.5           29.9
CN(CCl)C1CCN(C2CC2)C(=O)C1 + Cl -> CN(C)C1CCN(C2CC2)C(=O)C1 + ClCl            34.1           33.6
CN(C)C1(Cl)CCN(C2CC2)C(=O)C1 + Cl -> CN(C)C1CCN(C2CC2)C(=O)C1 + ClCl          36.9           36.3
CN(C)C1CCN(C(N)Cl)C(=O)C1 + Cl -> CN(C)C1CCN(CN)C(=O)C1 + ClCl                32.7           31.5
CN(C)C1CC(=O)N(CN)CC1Cl + Cl -> CN(C)C1CCN(CN)C(=O)C1 + ClCl                  28.8           28.1
CN(C)C1(Cl)CCN(CO)C(=O)C1 + Cl -> CN(C)C1CCN(CO)C(=O)C1 + ClCl                36.5           35.6
CN(C)C1CCN(C=O)C(=O)C1 + [H][H] -> CN(C)C1CCN(CO)C(=O)C1                      -9.8           -1.1
CN(C)C1CCN(CO)C(=O)C1Cl + Cl -> CN(C)C1CCN(CO)C(=O)C1 + ClCl                  25.9           25.1
CN(C)C1CCN(Cc2cccc(Cl)c2)C(=O)C1 + Cl -> CN(C)C1CCN(Cc2ccccc2)C(=O)C1 + ClCl  29.6           28.8
CN(C)C1CCN(C(Cl)c2ccccc2)C(=O)C1 + Cl -> CN(C)C1CCN(Cc2ccccc2)C(=O)C1 + ClCl  30.0           28.9
CN(C)C1CCN(Cc2ccc(Cl)cc2)C(=O)C1 + Cl -> CN(C)C1CCN(Cc2ccccc2)C(=O)C1 + ClCl  29.5           28.8
CN1CCC(N(C)C)CC1=O + Cc1ccccc1 -> CN(C)C1CCN(Cc2ccccc2)C(=O)C1 + C            -4.9           -0.9
CN(CCl)C1CCN(F)C(=O)C1 + Cl -> CN(C)C1CCN(F)C(=O)C1 + ClCl                    34.0           33.3
CN(C)C1CC(=O)N(F)C(Cl)C1 + Cl -> CN(C)C1CCN(F)C(=O)C1 + ClCl                  30.4           29.6
CN(C)C1CCN(N(C)CCl)C(=O)C1 + Cl -> CN(C)C1CCN(N(C)C)C(=O)C1 + ClCl            30.2           29.5
CN(C)C1CC(=O)N(N(C)C)C(Cl)C1 + Cl -> CN(C)C1CCN(N(C)C)C(=O)C1 + ClCl          33.0           31.9
CN(CCl)C1CCN(O)C(=O)C1 + Cl -> CN(C)C1CCN(O)C(=O)C1 + ClCl                    34.0           33.7
CN(C)C1CCN(O)C(=O)C1Cl + Cl -> CN(C)C1CCN(O)C(=O)C1 + ClCl                    25.9           25.3
CN(CCl)C1CCN(S)C(=O)C1 + Cl -> CN(C)C1CCN(S)C(=O)C1 + ClCl                    34.1           33.3
CN(C)C1CC(=O)N(S)CC1Cl + Cl -> CN(C)C1CCN(S)C(=O)C1 + ClCl                    28.2           27.8